Calculated conformers (gas phase, atoms numbered as in the SMILES, hydrogens last, machine-learned potential, ±0.4 kJ/mol):

C=C/C=C(/CC#N)C(=O)c1ccc(C#N)cc1:

conformer	shape	ΔE (kJ/mol)
1	C1-C2-C3-C4 -178°; C3-C4-C5-C6 -7°; C3-C4-C8-O9 -136°; C4-C8-C10-C11 -161°	0.00
2	C1-C2-C3-C4 -179°; C3-C4-C5-C6 -113°; C3-C4-C8-O9 -129°; C4-C8-C10-C11 24°	2.93
3	C1-C2-C3-C4 -177°; C3-C4-C5-C6 -8°; C3-C4-C8-O9 -66°; C4-C8-C10-C11 162°	8.33

C=C/C=C(/CC#N)C(=O)c1cccs1:

conformer	shape	ΔE (kJ/mol)
1	C1-C2-C3-C4 -179°; C3-C4-C5-C6 -4°; C3-C4-C8-O9 -128°; C4-C8-C10-C11 10°	0.00
2	C1-C2-C3-C4 -180°; C3-C4-C5-C6 -114°; C3-C4-C8-O9 -123°; C4-C8-C10-C11 10°	3.78
3	C1-C2-C3-C4 -180°; C3-C4-C5-C6 -4°; C3-C4-C8-O9 -124°; C4-C8-C10-C11 -173°	4.26
4	C1-C2-C3-C4 -179°; C3-C4-C5-C6 87°; C3-C4-C8-O9 -135°; C4-C8-C10-C11 14°	13.03

C=C/C=C(\CC#N)C(=O)c1cccs1:

conformer	shape	ΔE (kJ/mol)
1	C1-C2-C3-C4 -178°; C3-C4-C5-C6 -74°; C3-C4-C8-O9 -148°; C4-C8-C10-C11 25°	0.00
2	C1-C2-C3-C4 -179°; C3-C4-C5-C6 63°; C3-C4-C8-O9 -152°; C4-C8-C10-C11 27°	2.60
3	C1-C2-C3-C4 178°; C3-C4-C5-C6 73°; C3-C4-C8-O9 148°; C4-C8-C10-C11 161°	4.13

C=C/C=C(/CC#N)C(=O)c1ccncc1:

conformer	shape	ΔE (kJ/mol)
1	C1-C2-C3-C4 -178°; C3-C4-C5-C6 -5°; C3-C4-C8-O9 -137°; C4-C8-C10-C11 25°	0.00
2	C1-C2-C3-C4 -179°; C3-C4-C5-C6 -115°; C3-C4-C8-O9 -132°; C4-C8-C10-C11 -157°	3.64

C=C/C=C(\CC(=O)O)C(=O)C(C)=O:

conformer	shape	ΔE (kJ/mol)
1	C1-C2-C3-C4 180°; C3-C4-C5-C6 129°; C4-C5-C6-O7 14°; C5-C6-O8-H20 -178°; C3-C4-C9-O10 -16°	0.00
2	C1-C2-C3-C4 -179°; C3-C4-C5-C6 -110°; C4-C5-C6-O7 12°; C5-C6-O8-H20 -180°; C3-C4-C9-O10 -177°	2.84
3	C1-C2-C3-C4 -180°; C3-C4-C5-C6 -112°; C4-C5-C6-O7 9°; C5-C6-O8-H20 -180°; C3-C4-C9-O10 -170°	5.98
4	C1-C2-C3-C4 179°; C3-C4-C5-C6 -116°; C4-C5-C6-O7 -160°; C5-C6-O8-H20 179°; C3-C4-C9-O10 -176°	9.28

C=C/C=C(\CC(=O)O)C(=O)C1CC1:

conformer	shape	ΔE (kJ/mol)
1	C1-C2-C3-C4 180°; C3-C4-C5-C6 -87°; C4-C5-C6-O7 111°; C5-C6-O8-H20 3°; C3-C4-C9-O10 155°; hydrogen bond O8-H···O10 1.82 Å	0.00
2	C1-C2-C3-C4 179°; C3-C4-C5-C6 116°; C4-C5-C6-O7 -9°; C5-C6-O8-H20 180°; C3-C4-C9-O10 160°	7.80
3	C1-C2-C3-C4 -180°; C3-C4-C5-C6 -101°; C4-C5-C6-O7 23°; C5-C6-O8-H20 -179°; C3-C4-C9-O10 170°	8.33
4	C1-C2-C3-C4 -179°; C3-C4-C5-C6 91°; C4-C5-C6-O7 12°; C5-C6-O8-H20 -179°; C3-C4-C9-O10 20°	17.86
5	C1-C2-C3-C4 46°; C3-C4-C5-C6 -105°; C4-C5-C6-O7 15°; C5-C6-O8-H20 -179°; C3-C4-C9-O10 -167°	17.97